Effects of one substituent, calculated (isolated molecules, 298.15 K, machine-learned potential, ±3 kJ/mol)

Bond dissociation enthalpy

substituent      molecule                     product                                bond dissociation enthalpy (kJ/mol)
carbamoyl        N#CCNC(=O)c1cccc(C(N)=O)c1   [CH2]C#N + [NH]C(=O)c1cccc(C(N)=O)c1   351.3
methoxycarbonyl  COC(=O)c1cccc(C(=O)NCC#N)c1  COC(=O)c1cccc(C([NH])=O)c1 + [CH2]C#N  351.9
H                N#CCNC(=O)c1ccccc1           [CH2]C#N + [NH]C(=O)c1ccccc1           349.5
formyl           N#CCNC(=O)c1cccc(C=O)c1      [CH2]C#N + [NH]C(=O)c1cccc(C=O)c1      351.0
methyl           Cc1cccc(C(=O)NCC#N)c1        Cc1cccc(C([NH])=O)c1 + [CH2]C#N        349.8

substituent    molecule                     product                              bond dissociation enthalpy (kJ/mol)
methyl         CCCc1cccc(Cc2ccccc2)c1       CCCc1c[c]cc(Cc2ccccc2)c1 + [H]       470.0
acetyl         CC(=O)CCc1cccc(Cc2ccccc2)c1  CC(=O)CCc1c[c]cc(Cc2ccccc2)c1 + [H]  470.1
dimethylamino  CN(C)CCc1cccc(Cc2ccccc2)c1   CN(C)CCc1c[c]cc(Cc2ccccc2)c1 + [H]   469.8
carboxy        O=C(O)CCc1cccc(Cc2ccccc2)c1  O=C(O)CCc1c[c]cc(Cc2ccccc2)c1 + [H]  470.4
H              CCc1cccc(Cc2ccccc2)c1        CCc1c[c]cc(Cc2ccccc2)c1 + [H]        469.8

Deprotonation enthalpy

substituent    molecule                        product                         deprotonation enthalpy (kJ/mol)
methyl         Cc1ccc2c(Cc3ccccc3)c[nH]c2c1    Cc1ccc2c(Cc3ccccc3)c[n-]c2c1    1455.3
formyl         O=Cc1ccc2c(Cc3ccccc3)c[nH]c2c1  O=Cc1ccc2c(Cc3ccccc3)c[n-]c2c1  1409.1
cyano          N#Cc1ccc2c(Cc3ccccc3)c[nH]c2c1  N#Cc1ccc2c(Cc3ccccc3)c[n-]c2c1  1400.6
chloro         Clc1ccc2c(Cc3ccccc3)c[nH]c2c1   Clc1ccc2c(Cc3ccccc3)c[n-]c2c1   1429.1
hydroxymethyl  OCc1ccc2c(Cc3ccccc3)c[nH]c2c1   OCc1ccc2c(Cc3ccccc3)c[n-]c2c1   1435.1